Enthalpies of isomers (computed, gas phase, 298.15 K)

**C10H6N4 (±3 kJ/mol)**

| isomer | enthalpy above the lowest of these (kJ/mol) |
| --- | --- |
| c1ncc2cc3ncncc3cc2n1 | 5 |
| c1cc2c(ccc3nccnc32)nn1 | 82 |
| c1cc2cnc3ccnnc3c2cn1 | 88 |
| c1cc2ncc3ncncc3c2cn1 | 0 |
| C(#Cc1nccnn1)c1cccnc1 | 305 |
| N#Cc1ccnc(-c2ccncc2)n1 | 53 |
| N#Cc1nccc(-c2ccncc2)n1 | 62 |
| c1cc2c(ccc3cnnnc32)cn1 | 145 |
| c1cnc2nc3ccnnc3cc2c1 | 108 |
| c1cnc2ncc3cnncc3c2c1 | 90 |
| c1cc2c(cn1)ncc1nccnc12 | 6 |
| c1cnc2c(c1)nnc1ccncc12 | 87 |

**C14H27N7S (±1.3 kJ/mol)**

| isomer | enthalpy above the lowest of these (kJ/mol) |
| --- | --- |
| CN([C@@H]1CCCC[C@@H]1SCn1ncnn1)[C@H]1CCNCCN1 | 31 |
| CN([C@@H]1CCCC[C@H]1SCn1ncnn1)[C@H]1CCNCCN1 | 0 |
| CN([C@@H]1CCNCCN1)[C@@H]1CCCC[C@@H]1SCn1ncnn1 | 38 |
| CN([C@@H]1CCNCCN1)[C@@H]1CCCC[C@H]1SCn1ncnn1 | 5 |

**C3H5BrN2O2 (±0.8 kJ/mol)**

| isomer | enthalpy above the lowest of these (kJ/mol) |
| --- | --- |
| O=[N+]([O-])C/N=C\CBr | 12 |
| O=[N+]([O-])C/N=C/CBr | 0 |

**C8H8N2O (±2 kJ/mol)**

| isomer | enthalpy above the lowest of these (kJ/mol) |
| --- | --- |
| C[C@@](O)(C#N)c1ccncc1 | 6 |
| N#CCc1cccnc1CO | 0 |
| O=Cc1ccc(C2CC2)nn1 | 153 |

**C10H14FN3O2S (±1.1 kJ/mol)**

| isomer | enthalpy above the lowest of these (kJ/mol) |
| --- | --- |
| CO[C@@H]1COCS[C@H]1CCc1nncnc1F | 0 |
| CO[C@@H]1COCS[C@@H]1CCc1nncnc1F | 1 |

**C6H11FS2 (±1.7 kJ/mol)**

| isomer | enthalpy above the lowest of these (kJ/mol) |
| --- | --- |
| FCSSCC1CCC1 | 108 |
| CS[C@@H]1CSCC[C@H]1F | 18 |
| C[C@@H]1SC[C@@H](F)[C@H](C)S1 | 7 |
| CS[C@@H]1CC[C@H](F)SC1 | 19 |
| C=C(C)CSSCCF | 70 |
| FCCSSCC1CC1 | 114 |
| C[C@@H]1C[C@@H](F)C[C@H](S)S1 | 0 |

**C7H14O2S (±1.9 kJ/mol)**

| isomer | enthalpy above the lowest of these (kJ/mol) |
| --- | --- |
| C[C@@H]1CCC[C@H]1S(C)(=O)=O | 57 |
| CSCCCCCC(=O)O | 0 |
| COC(=O)CC(C)(C)SC | 28 |
| CC(C)/C=C/[C@@H](O)[S@](C)=O | 168 |
| SCOCOCC1CCC1 | 217 |
| COC(=O)CC[C@@H](C)SC | 33 |
| C=CCCCCS(C)(=O)=O | 135 |
| CSCOC(=O)CC(C)C | 32 |

**C7H13NO2 (±1.9 kJ/mol)**

| isomer | enthalpy above the lowest of these (kJ/mol) |
| --- | --- |
| CCOC(=O)NCC1CC1 | 17 |
| CC/C(=N\CC(C)=O)OC | 44 |
| CO[C@@H]1CCN(C)C(=O)C1 | 0 |